## Calculated enthalpies of isomers (gas phase, 298.15 K)

### C15H16ClN (±0.7 kcal/mol)

isomer	relative enthalpy (kcal/mol)
Cc1ccc(C[C@H](Cl)c2ccc(N)cc2)cc1	0.0
Nc1ccc(C[C@H](Cl)Cc2ccccc2)cc1	1.7
Nc1ccc([C@H](Cl)CCc2ccccc2)cc1	2.0
Nc1ccc(CCCc2ccc(Cl)cc2)cc1	3.6
Clc1c[nH]c(Cc2ccc3c(c2)CCCC3)c1	6.6
Cl[C@H]1CNCCCc2ccc3ccccc3c21	11.7
C=C[C@H](CCl)C[C@@H](C=C)c1ccc(C#N)cc1	40.2
C=C[C@H](CC#N)C[C@@H](C=C)c1ccc(Cl)cc1	40.9

### C18H29ClN2OS (±0.3 kcal/mol)

isomer	relative enthalpy (kcal/mol)
ClC1(/N=C/[C@H]2CC[C@H]3CCS[C@H]3[C@H]3CCNCO[C@@H]32)CCCC1	0.0
ClC1(/N=C/[C@H]2CC[C@H]3CCS[C@@H]3[C@@H]3CCNCO[C@H]32)CCCC1	0.4
ClC1(/N=C/[C@H]2CC[C@H]3CCS[C@H]3[C@@H]3CCNCO[C@H]32)CCCC1	0.8
ClC1(/N=C/[C@H]2CC[C@@H]3CCS[C@@H]3[C@@H]3CCNCO[C@H]32)CCCC1	2.9

### C12H11Cl (±0.6 kcal/mol)

isomer	relative enthalpy (kcal/mol)
Cl[C@@H]1C=C[C@H](c2ccccc2)C=C1	0.0
Clc1ccc(C2C=CCC=C2)cc1	1.0
Clc1ccc(C2=C[C@H]2C2CC2)cc1	55.1

### C8H15NS (±0.2 kcal/mol)

isomer	relative enthalpy (kcal/mol)
C1CC[C@H]2CNC[C@H]2SC1	0.0
C1CC[C@H]2CNC[C@@H]2SC1	1.8

### C10H7ClO4 (±0.7 kcal/mol)

isomer	relative enthalpy (kcal/mol)
O=C(O)CC(=O)C(=O)c1ccc(Cl)cc1	0.0
COC(=O)C(=O)C(=O)c1ccc(Cl)cc1	20.3

### C4H4ClNO2S (±0.4 kcal/mol)

isomer	relative enthalpy (kcal/mol)
O=C1NC(=O)[C@H](Cl)[C@H]1S	0.0
C[S@](=O)c1cc(Cl)no1	78.4